A molecule relaxed and distorted, calculated positions (Å). Atoms in the order of the SMILES, hydrogens last

## C[S@](=O)c1cccc(CC2CCC2)c1

Relaxed:
Positions:
C1 2.898 -0.285 2.825
S2 2.489 -1.895 2.131
O3 3.230 -1.991 0.852
C4 0.788 -1.499 1.731
C5 -0.182 -1.480 2.726
C6 -1.494 -1.192 2.371
C7 -1.820 -0.941 1.041
C8 -0.847 -0.978 0.041
C9 -1.196 -0.654 -1.384
C10 -1.194 0.846 -1.628
C11 -1.305 1.371 -3.077
C12 -0.324 2.498 -2.689
C13 0.138 1.620 -1.505
C14 0.470 -1.266 0.401
H15 2.269 -0.094 3.692
H16 2.741 0.464 2.052
H17 3.945 -0.326 3.115
H18 0.077 -1.696 3.754
H19 -2.265 -1.174 3.128
H20 -2.847 -0.727 0.774
H21 -2.179 -1.064 -1.630
H22 -0.472 -1.122 -2.054
H23 -1.952 1.324 -1.002
H24 -2.290 1.645 -3.451
H25 -0.841 0.670 -3.771
H26 0.421 2.800 -3.420
H27 -0.858 3.380 -2.338
H28 0.365 2.103 -0.557
H29 0.977 0.984 -1.790
H30 1.259 -1.325 -0.339

0.621 eV higher:
Positions:
C1 2.916 -0.310 2.808
S2 2.461 -1.904 2.174
O3 3.240 -1.992 0.809
C4 0.824 -1.501 1.733
C5 -0.192 -1.448 2.726
C6 -1.502 -1.181 2.385
C7 -1.845 -0.970 1.075
C8 -0.842 -0.938 0.080
C9 -1.229 -0.615 -1.390
C10 -1.209 0.841 -1.627
C11 -1.270 1.366 -3.078
C12 -0.286 2.495 -2.699
C13 0.097 1.590 -1.485
C14 0.474 -1.238 0.402
H15 2.244 -0.090 3.680
H16 2.731 0.461 2.045
H17 3.933 -0.313 3.135
H18 0.046 -1.710 3.741
H19 -2.259 -1.158 3.105
H20 -2.873 -0.755 0.773
H21 -2.175 -1.053 -1.595
H22 -0.466 -1.141 -2.053
H23 -2.006 1.334 -1.026
H24 -2.273 1.638 -3.456
H25 -0.847 0.645 -3.781
H26 0.417 2.775 -3.449
H27 -0.878 3.371 -2.344
H28 0.392 2.110 -0.548
H29 0.979 0.960 -1.795
H30 1.285 -1.323 -0.361